# Conformers, calculated (isolated molecules, atoms numbered as in the SMILES, hydrogens last, ±0.004 eV)

## NCCC(=O)/C=C(\O)C=O

conformer,shape,energy above the lowest (eV)
1,H11-N1-C2-C3 -168°; N1-C2-C3-C4 -66°; C2-C3-C4-O5 -6°; C3-C4-C6-C7 180°; C6-C7-O8-H18 0°; hydrogen bond O8-H···O5 1.69 Å,0.000
2,H11-N1-C2-C3 -58°; N1-C2-C3-C4 -66°; C2-C3-C4-O5 -6°; C3-C4-C6-C7 179°; C6-C7-O8-H18 0°; hydrogen bond O8-H···O5 1.70 Å,0.034
3,H11-N1-C2-C3 -67°; N1-C2-C3-C4 -176°; C2-C3-C4-O5 2°; C3-C4-C6-C7 -180°; C6-C7-O8-H18 0°; hydrogen bond O8-H···O5 1.69 Å,0.064
4,H11-N1-C2-C3 -177°; N1-C2-C3-C4 54°; C2-C3-C4-O5 -121°; C3-C4-C6-C7 -179°; C6-C7-O8-H18 0°; hydrogen bond O8-H···O5 1.69 Å,0.069
5,H11-N1-C2-C3 -171°; N1-C2-C3-C4 -66°; C2-C3-C4-O5 -68°; C3-C4-C6-C7 -179°; C6-C7-O8-H18 0°; hydrogen bond O8-H···O5 1.67 Å,0.079

## NCCC(=O)/C=C(/O)OC(F)(F)F

conformer,shape,energy above the lowest (eV)
1,H14-N1-C2-C3 74°; N1-C2-C3-C4 -67°; C2-C3-C4-O5 -4°; C3-C4-C6-C7 3°; C6-C7-O8-H21 10°,0.000
2,H14-N1-C2-C3 -73°; N1-C2-C3-C4 67°; C2-C3-C4-O5 4°; C3-C4-C6-C7 174°; C6-C7-O8-H21 176°,0.025
3,H14-N1-C2-C3 -75°; N1-C2-C3-C4 67°; C2-C3-C4-O5 3°; C3-C4-C6-C7 0°; C6-C7-O8-H21 -165°,0.029
4,H14-N1-C2-C3 57°; N1-C2-C3-C4 66°; C2-C3-C4-O5 2°; C3-C4-C6-C7 0°; C6-C7-O8-H21 9°,0.036
5,H14-N1-C2-C3 58°; N1-C2-C3-C4 65°; C2-C3-C4-O5 4°; C3-C4-C6-C7 -174°; C6-C7-O8-H21 -175°,0.061

## NCCC(=O)/C=C(\O)OC(F)(F)F

conformer,shape,energy above the lowest (eV)
1,H14-N1-C2-C3 75°; N1-C2-C3-C4 -66°; C2-C3-C4-O5 -8°; C3-C4-C6-C7 179°; C6-C7-O8-H21 0°; hydrogen bond O8-H···O5 1.52 Å,0.000
2,H14-N1-C2-C3 -57°; N1-C2-C3-C4 -64°; C2-C3-C4-O5 -11°; C3-C4-C6-C7 179°; C6-C7-O8-H21 0°; hydrogen bond O8-H···O5 1.51 Å,0.034
3,H14-N1-C2-C3 172°; N1-C2-C3-C4 67°; C2-C3-C4-O5 82°; C3-C4-C6-C7 178°; C6-C7-O8-H21 0°; hydrogen bond O8-H···O5 1.52 Å,0.060
4,H14-N1-C2-C3 69°; N1-C2-C3-C4 178°; C2-C3-C4-O5 8°; C3-C4-C6-C7 -180°; C6-C7-O8-H21 0°; hydrogen bond O8-H···O5 1.50 Å,0.069

## NCCC(=O)/C=C(/O)c1ccc(C(F)(F)F)cc1

conformer,shape,energy above the lowest (eV)
1,H19-N1-C2-C3 169°; N1-C2-C3-C4 65°; C2-C3-C4-O5 5°; C3-C4-C6-C7 179°; C6-C7-O8-H26 171°,0.000
2,H19-N1-C2-C3 73°; N1-C2-C3-C4 -66°; C2-C3-C4-O5 -5°; C3-C4-C6-C7 -174°; C6-C7-O8-H26 173°,0.003
3,H19-N1-C2-C3 -76°; N1-C2-C3-C4 62°; C2-C3-C4-O5 16°; C3-C4-C6-C7 -10°; C6-C7-O8-H26 -5°,0.051
4,H19-N1-C2-C3 -175°; N1-C2-C3-C4 177°; C2-C3-C4-O5 -4°; C3-C4-C6-C7 178°; C6-C7-O8-H26 -171°,0.080
5,H19-N1-C2-C3 -67°; N1-C2-C3-C4 -177°; C2-C3-C4-O5 3°; C3-C4-C6-C7 172°; C6-C7-O8-H26 3°,0.086

## NCCC(=O)/C=C(\O)c1ccc(C(F)(F)F)cc1

conformer,shape,energy above the lowest (eV)
1,H19-N1-C2-C3 -75°; N1-C2-C3-C4 67°; C2-C3-C4-O5 4°; C3-C4-C6-C7 -180°; C6-C7-O8-H26 0°; hydrogen bond O8-H···O5 1.63 Å,0.000
2,H19-N1-C2-C3 -74°; N1-C2-C3-C4 66°; C2-C3-C4-O5 6°; C3-C4-C6-C7 -179°; C6-C7-O8-H26 0°; hydrogen bond O8-H···O5 1.63 Å,0.000
3,H19-N1-C2-C3 60°; N1-C2-C3-C4 -66°; C2-C3-C4-O5 -4°; C3-C4-C6-C7 178°; C6-C7-O8-H26 0°; hydrogen bond O8-H···O5 1.63 Å,0.035
4,H19-N1-C2-C3 71°; N1-C2-C3-C4 -66°; C2-C3-C4-O5 -81°; C3-C4-C6-C7 -177°; C6-C7-O8-H26 0°; hydrogen bond O8-H···O5 1.61 Å,0.050
5,H19-N1-C2-C3 -57°; N1-C2-C3-C4 64°; C2-C3-C4-O5 -92°; C3-C4-C6-C7 -177°; C6-C7-O8-H26 0°; hydrogen bond O8-H···O5 1.62 Å,0.058

## NCCC(=O)/C=C(/O)c1ccc(F)cc1

conformer,shape,energy above the lowest (eV)
1,H16-N1-C2-C3 73°; N1-C2-C3-C4 -66°; C2-C3-C4-O5 -3°; C3-C4-C6-C7 -179°; C6-C7-O8-H23 -170°,0.000
2,H16-N1-C2-C3 -171°; N1-C2-C3-C4 -67°; C2-C3-C4-O5 -3°; C3-C4-C6-C7 -179°; C6-C7-O8-H23 170°,0.003
3,H16-N1-C2-C3 -168°; N1-C2-C3-C4 -64°; C2-C3-C4-O5 -15°; C3-C4-C6-C7 8°; C6-C7-O8-H23 6°,0.048
4,H16-N1-C2-C3 58°; N1-C2-C3-C4 53°; C2-C3-C4-O5 -115°; C3-C4-C6-C7 -155°; C6-C7-O8-H23 -167°,0.049
5,H16-N1-C2-C3 -176°; N1-C2-C3-C4 177°; C2-C3-C4-O5 -3°; C3-C4-C6-C7 174°; C6-C7-O8-H23 -170°,0.079